Conformers, calculated (gas phase, atoms numbered as in the SMILES, hydrogens last, ±0.4 kJ/mol)

C[C@@H]1CCCC[C@@H]1OC1(CN)CCCCC1

conformer  shape                                                                                                                                                 relative energy (kJ/mol)
1          C6-C7-O8-C9 125°; C7-O8-C9-C10 58°; O8-C9-C10-N11 63°; C9-C10-N11-H32 72°; C1 on C2 axial; O8 on C7 equatorial; O8 on C9 equatorial; C10 on C9 axial  0.00
2          C6-C7-O8-C9 119°; C7-O8-C9-C10 -63°; O8-C9-C10-N11 -172°; C9-C10-N11-H32 -169°                                                                        14.01
3          C6-C7-O8-C9 120°; C7-O8-C9-C10 180°; O8-C9-C10-N11 -59°; C9-C10-N11-H32 47°                                                                           16.10
4          C6-C7-O8-C9 114°; C7-O8-C9-C10 68°; O8-C9-C10-N11 62°; C9-C10-N11-H32 -53°                                                                            17.10

C[C@@H]1CCCC[C@H]1OC1(CN)CCCCC1

conformer  shape                                                                          relative energy (kJ/mol)
1          C6-C7-O8-C9 -101°; C7-O8-C9-C10 168°; O8-C9-C10-N11 -55°; C9-C10-N11-H32 -69°  0.00
2          C6-C7-O8-C9 -102°; C7-O8-C9-C10 65°; O8-C9-C10-N11 179°; C9-C10-N11-H32 164°   1.56
3          C6-C7-O8-C9 -148°; C7-O8-C9-C10 -79°; O8-C9-C10-N11 -57°; C9-C10-N11-H32 172°  5.26
4          C6-C7-O8-C9 -123°; C7-O8-C9-C10 -70°; O8-C9-C10-N11 179°; C9-C10-N11-H32 169°  6.26
5          C6-C7-O8-C9 -122°; C7-O8-C9-C10 -68°; O8-C9-C10-N11 81°; C9-C10-N11-H32 75°    9.54

O=Cc1ncc([C@@](Cl)(CO)Oc2nn[nH]n2)c2onnc12

conformer  shape                                                                                           relative energy (kJ/mol)
1          O1-C2-C3-N4 179°; C5-C6-C7-Cl8 -29°; C6-C7-C9-O10 55°; C7-C9-O10-H26 66°; C6-C7-O11-C12 57°     0.00
2          O1-C2-C3-N4 180°; C5-C6-C7-Cl8 -17°; C6-C7-C9-O10 -60°; C7-C9-O10-H26 -68°; C6-C7-O11-C12 54°   2.03
3          O1-C2-C3-N4 179°; C5-C6-C7-Cl8 -19°; C6-C7-C9-O10 -59°; C7-C9-O10-H26 -71°; C6-C7-O11-C12 56°   3.86
4          O1-C2-C3-N4 -180°; C5-C6-C7-Cl8 -24°; C6-C7-C9-O10 178°; C7-C9-O10-H26 -60°; C6-C7-O11-C12 61°  5.02
5          O1-C2-C3-N4 -179°; C5-C6-C7-Cl8 148°; C6-C7-C9-O10 -55°; C7-C9-O10-H26 -65°; C6-C7-O11-C12 65°  7.03

CC(=O)C/C=C/C=C/OC(F)(F)F

conformer  shape                                                                                           relative energy (kJ/mol)
1          C1-C2-C4-C5 -168°; C2-C4-C5-C6 128°; C5-C6-C7-C8 180°; C7-C8-O9-C10 176°; C8-O9-C10-F11 61°     0.00
2          C1-C2-C4-C5 85°; C2-C4-C5-C6 -116°; C5-C6-C7-C8 178°; C7-C8-O9-C10 179°; C8-O9-C10-F11 -59°     0.27
3          C1-C2-C4-C5 -51°; C2-C4-C5-C6 -110°; C5-C6-C7-C8 -180°; C7-C8-O9-C10 -177°; C8-O9-C10-F11 -60°  2.20
4          C1-C2-C4-C5 71°; C2-C4-C5-C6 107°; C5-C6-C7-C8 -179°; C7-C8-O9-C10 -179°; C8-O9-C10-F11 180°    2.79
5          C1-C2-C4-C5 82°; C2-C4-C5-C6 22°; C5-C6-C7-C8 -179°; C7-C8-O9-C10 -180°; C8-O9-C10-F11 -61°     3.81

CC(=O)C/C=C/C=C\OC(F)(F)F

conformer  shape                                                                                         relative energy (kJ/mol)
1          C1-C2-C4-C5 -166°; C2-C4-C5-C6 129°; C5-C6-C7-C8 179°; C7-C8-O9-C10 -177°; C8-O9-C10-F11 60°  0.00
2          C1-C2-C4-C5 87°; C2-C4-C5-C6 -115°; C5-C6-C7-C8 180°; C7-C8-O9-C10 -177°; C8-O9-C10-F11 60°   0.23
3          C1-C2-C4-C5 86°; C2-C4-C5-C6 -114°; C5-C6-C7-C8 180°; C7-C8-O9-C10 165°; C8-O9-C10-F11 61°    0.39
4          C1-C2-C4-C5 -71°; C2-C4-C5-C6 -109°; C5-C6-C7-C8 178°; C7-C8-O9-C10 175°; C8-O9-C10-F11 180°  4.17
5          C1-C2-C4-C5 79°; C2-C4-C5-C6 16°; C5-C6-C7-C8 179°; C7-C8-O9-C10 175°; C8-O9-C10-F11 -60°     5.44

CC(=O)C/C=C\C=C/OC(F)(F)F

conformer  shape                                                                                         relative energy (kJ/mol)
1          C1-C2-C4-C5 72°; C2-C4-C5-C6 75°; C5-C6-C7-C8 179°; C7-C8-O9-C10 174°; C8-O9-C10-F11 -60°     0.00
2          C1-C2-C4-C5 70°; C2-C4-C5-C6 75°; C5-C6-C7-C8 178°; C7-C8-O9-C10 -176°; C8-O9-C10-F11 60°     0.01
3          C1-C2-C4-C5 -168°; C2-C4-C5-C6 152°; C5-C6-C7-C8 179°; C7-C8-O9-C10 -179°; C8-O9-C10-F11 59°  2.35
4          C1-C2-C4-C5 -170°; C2-C4-C5-C6 146°; C5-C6-C7-C8 -180°; C7-C8-O9-C10 171°; C8-O9-C10-F11 60°  2.52